## Calculated conformers (gas phase, atoms numbered as in the SMILES, hydrogens last, from a machine-learned potential, ±0.1 kcal/mol)

### O=C1O[C@H](Cc2ccccc2)C[C@H]1Br

conformer: shape | relative energy (kcal/mol)
- 1: O3-C4-C5-C6 -66°; C4-C5-C6-C7 -104° | 0.00
- 2: O3-C4-C5-C6 -67°; C4-C5-C6-C7 79° | 0.03
- 3: O3-C4-C5-C6 178°; C4-C5-C6-C7 -76° | 0.19
- 4: O3-C4-C5-C6 68°; C4-C5-C6-C7 99° | 0.92
- 5: O3-C4-C5-C6 174°; C4-C5-C6-C7 105° | 2.00

### O=C1O[C@H](Cc2ccccc2)C[C@@H]1Br

- 1: O3-C4-C5-C6 176°; C4-C5-C6-C7 -76° | 0.00
- 2: O3-C4-C5-C6 176°; C4-C5-C6-C7 99° | 0.50
- 3: O3-C4-C5-C6 -66°; C4-C5-C6-C7 -104° | 0.54
- 4: O3-C4-C5-C6 -66°; C4-C5-C6-C7 -103° | 0.96
- 5: O3-C4-C5-C6 68°; C4-C5-C6-C7 -79° | 1.19

### O=C1O[C@H](Cc2ccccc2)C[C@H]1C(F)(F)F

- 1: O3-C4-C5-C6 -67°; C4-C5-C6-C7 -98°; C12-C13-C14-F15 -56° | 0.00
- 2: O3-C4-C5-C6 -66°; C4-C5-C6-C7 -104°; C12-C13-C14-F15 55° | 1.36
- 3: O3-C4-C5-C6 179°; C4-C5-C6-C7 -74°; C12-C13-C14-F15 -62° | 1.60
- 4: O3-C4-C5-C6 174°; C4-C5-C6-C7 105°; C12-C13-C14-F15 62° | 1.97
- 5: O3-C4-C5-C6 68°; C4-C5-C6-C7 -78°; C12-C13-C14-F15 177° | 2.35

### O=C1O[C@H](Cc2ccccc2)C[C@H]1Cl

- 1: O3-C4-C5-C6 -66°; C4-C5-C6-C7 -97° | 0.00
- 2: O3-C4-C5-C6 -67°; C4-C5-C6-C7 -104° | 0.34
- 3: O3-C4-C5-C6 178°; C4-C5-C6-C7 102° | 0.54
- 4: O3-C4-C5-C6 69°; C4-C5-C6-C7 -78° | 1.27
- 5: O3-C4-C5-C6 173°; C4-C5-C6-C7 104° | 1.89

### O=C1O[C@H](Cc2ccccc2)C[C@H]1F

- 1: O3-C4-C5-C6 -67°; C4-C5-C6-C7 -98° | 0.00
- 2: O3-C4-C5-C6 -66°; C4-C5-C6-C7 75° | 0.94
- 3: O3-C4-C5-C6 177°; C4-C5-C6-C7 -74° | 1.22
- 4: O3-C4-C5-C6 175°; C4-C5-C6-C7 -73° | 1.93

### O=C1O[C@H](Cc2ccccc2)C[C@@H]1F

- 1: O3-C4-C5-C6 176°; C4-C5-C6-C7 -78° | 0.00
- 2: O3-C4-C5-C6 -68°; C4-C5-C6-C7 -104° | 0.05
- 3: O3-C4-C5-C6 68°; C4-C5-C6-C7 -78° | 0.67
- 4: O3-C4-C5-C6 61°; C4-C5-C6-C7 -87° | 1.15
- 5: O3-C4-C5-C6 -66°; C4-C5-C6-C7 -100° | 1.44